Molecules relaxed and distorted, computed positions (Å). Atoms in the order of the SMILES, hydrogens last

## CC(=O)N[C@H](Cl)CC#N

Relaxed:
C1: at (1.227, 1.994, -1.010)
C2: at (0.869, 0.538, -0.888)
O3: at (1.667, -0.361, -1.085)
N4: at (-0.423, 0.271, -0.530)
C5: at (-0.814, -1.086, -0.280)
Cl6: at (-2.579, -1.215, -0.462)
C7: at (-0.384, -1.583, 1.099)
C8: at (-0.891, -0.717, 2.161)
N9: at (-1.290, 0.008, 2.969)
H10: at (0.354, 2.642, -1.036)
H11: at (1.850, 2.268, -0.161)
H12: at (1.813, 2.129, -1.914)
H13: at (-1.024, 1.007, -0.204)
H14: at (-0.355, -1.716, -1.035)
H15: at (0.707, -1.575, 1.121)
H16: at (-0.730, -2.602, 1.257)

604.3 kJ/mol higher:
C1: at (1.171, 2.058, -0.997)
C2: at (0.702, 0.494, -0.992)
O3: at (1.533, -0.246, -1.094)
N4: at (-0.533, 0.197, -0.609)
C5: at (-0.887, -0.997, -0.324)
Cl6: at (-2.559, -1.211, -0.477)
C7: at (-0.381, -1.651, 1.139)
C8: at (-0.904, -0.850, 2.135)
N9: at (-1.263, 0.128, 3.019)
H10: at (0.583, 2.654, -0.917)
H11: at (1.935, 2.282, -0.067)
H12: at (1.875, 2.122, -1.858)
H13: at (-0.920, 0.982, -0.149)
H14: at (-0.322, -1.882, -1.089)
H15: at (0.840, -1.589, 1.144)
H16: at (-0.639, -2.686, 1.220)

## NC/C=C\CBr

383.4 kJ/mol higher:
N1: at (-1.094, -0.908, -1.989)
C2: at (-1.087, -0.482, -0.348)
C3: at (-0.425, 0.858, -0.161)
C4: at (0.408, 1.249, 0.586)
C5: at (1.042, 0.263, 1.546)
Br6: at (3.033, 0.110, 1.229)
H7: at (-1.462, -1.775, -2.223)
H8: at (0.074, -1.032, -2.130)
H9: at (-0.589, -1.300, 0.208)
H10: at (-2.125, -0.496, -0.176)
H11: at (-0.957, 1.381, -1.006)
H12: at (0.611, 2.275, 0.381)
H13: at (0.579, -0.529, 1.617)
H14: at (1.153, 0.736, 2.342)

Relaxed:
N1: at (-0.856, -0.949, -1.905)
C2: at (-1.032, -0.585, -0.497)
C3: at (-0.512, 0.802, -0.292)
C4: at (0.423, 1.195, 0.580)
C5: at (1.116, 0.329, 1.564)
Br6: at (2.988, 0.064, 1.031)
H7: at (-1.264, -1.857, -2.086)
H8: at (0.129, -1.019, -2.119)
H9: at (-0.563, -1.286, 0.197)
H10: at (-2.103, -0.594, -0.289)
H11: at (-0.930, 1.544, -0.961)
H12: at (0.726, 2.234, 0.582)
H13: at (0.699, -0.667, 1.648)
H14: at (1.177, 0.788, 2.545)